**Conformers, calculated (isolated molecules, atoms numbered as in the SMILES, hydrogens last, from a machine-learned potential, ±0.4 kJ/mol)**

**N#C[C@H]1CCC[C@H]2N[C@@H](F)CC[C@H]2[C@@H]1C(=O)Nc1ccccn1**

conformer: shape | energy above the lowest (kJ/mol)
- 1: C13-C14-C15-O16 -65°; C14-C15-N17-C18 -180°; C15-N17-C18-C19 -3°; C6 on C7 equatorial; F10 on C9 equatorial; C14 on C13 axial | 0.00
- 2: C13-C14-C15-O16 -65°; C14-C15-N17-C18 180°; C15-N17-C18-C19 -1°; C6 on C7 equatorial; F10 on C9 equatorial; C14 on C13 axial | 9.69
- 3: C13-C14-C15-O16 -63°; C14-C15-N17-C18 178°; C15-N17-C18-C19 -1° | 10.18
- 4: C13-C14-C15-O16 -72°; C14-C15-N17-C18 -176°; C15-N17-C18-C19 -4° | 11.68
- 5: C13-C14-C15-O16 105°; C14-C15-N17-C18 176°; C15-N17-C18-C19 10°; C6 on C7 equatorial; F10 on C9 equatorial; C14 on C13 axial | 14.36

**N#C[C@H]1CCC[C@H]2N[C@@H](F)CC[C@@H]2[C@H]1C(=O)Nc1ccccn1**

- 1: C13-C14-C15-O16 25°; C14-C15-N17-C18 -176°; C15-N17-C18-C19 0°; C6 on C7 equatorial; F10 on C9 equatorial; C14 on C13 equatorial | 0.00
- 2: C13-C14-C15-O16 -126°; C14-C15-N17-C18 -180°; C15-N17-C18-C19 -5°; C6 on C7 equatorial; F10 on C9 equatorial; C14 on C13 equatorial | 3.38
- 3: C13-C14-C15-O16 42°; C14-C15-N17-C18 -175°; C15-N17-C18-C19 0°; C6 on C7 equatorial; F10 on C9 equatorial; C14 on C13 equatorial | 6.87
- 4: C13-C14-C15-O16 -99°; C14-C15-N17-C18 -176°; C15-N17-C18-C19 -6°; C6 on C7 equatorial; F10 on C9 equatorial; C14 on C13 equatorial | 9.01

**N#C[C@H]1CCC[C@H]2NC[C@@H]([C@H](CN)[C@H]3CC[C@@H](Br)N3)CC[C@H]12**

- 1: C9-C10-C11-C12 -151°; C10-C11-C12-N13 64°; C11-C12-N13-H38 69°; C10-C11-C14-C15 -164°; C2 on C3 equatorial; N8 on C7 equatorial; C21 on C22 equatorial; hydrogen bond N19-H···N8 1.90 Å | 0.00
- 2: C9-C10-C11-C12 -141°; C10-C11-C12-N13 -63°; C11-C12-N13-H38 -57°; C10-C11-C14-C15 -167°; C2 on C3 equatorial; N8 on C7 equatorial; C21 on C22 equatorial; hydrogen bond N19-H···N8 1.92 Å | 10.95
- 3: C9-C10-C11-C12 41°; C10-C11-C12-N13 59°; C11-C12-N13-H38 -63°; C10-C11-C14-C15 -176°; C2 on C3 equatorial; N8 on C7 equatorial; C21 on C22 equatorial; hydrogen bond N13-H···N8 2.24 Å | 26.36
- 4: C9-C10-C11-C12 -53°; C10-C11-C12-N13 89°; C11-C12-N13-H38 60°; C10-C11-C14-C15 68°; C2 on C3 equatorial; N8 on C7 equatorial; C21 on C22 equatorial | 28.92
- 5: C9-C10-C11-C12 52°; C10-C11-C12-N13 147°; C11-C12-N13-H38 179°; C10-C11-C14-C15 -175°; C2 on C3 equatorial; N8 on C7 equatorial; C21 on C22 equatorial | 32.46

**N#C[C@H]1CCC[C@H]2NC[C@@H]([C@H](CN)[C@@H]3CC[C@H](Br)N3)CC[C@H]12**

- 1: C9-C10-C11-C12 66°; C10-C11-C12-N13 163°; C11-C12-N13-H38 -58°; C10-C11-C14-C15 -60°; hydrogen bond N19-H···N13 2.02 Å | 0.00
- 2: C9-C10-C11-C12 -165°; C10-C11-C12-N13 60°; C11-C12-N13-H38 -173°; C10-C11-C14-C15 -158° | 11.51
- 3: C9-C10-C11-C12 39°; C10-C11-C12-N13 170°; C11-C12-N13-H38 175°; C10-C11-C14-C15 59° | 14.08
- 4: C9-C10-C11-C12 56°; C10-C11-C12-N13 143°; C11-C12-N13-H38 54°; C10-C11-C14-C15 -67°; C2 on C3 equatorial; N8 on C7 equatorial; C21 on C22 equatorial | 26.92
- 5: C9-C10-C11-C12 46°; C10-C11-C12-N13 58°; C11-C12-N13-H38 61°; C10-C11-C14-C15 -59°; C2 on C3 equatorial; N8 on C7 equatorial; C21 on C22 equatorial | 33.30